# Bond dissociation enthalpies, calculated (gas phase, 298.15 K, from a machine-learned potential, ±0.6 kcal/mol)

## O=C(CO)Nc1cccc(O)c1

| bond | radicals formed | bond dissociation enthalpy (kcal/mol) |
| --- | --- | --- |
| C-H | O=C(CO)Nc1cc[c]c(O)c1 + [H] | 114.9 |
| C-H | O=C(CO)Nc1[c]ccc(O)c1 + [H] | 114.4 |
| C-H | O=C(CO)Nc1[c]c(O)ccc1 + [H] | 113.8 |
| C-H | O=C(CO)Nc1c[c]cc(O)c1 + [H] | 112.9 |
| C-O | O=C(CO)Nc1c[c]ccc1 + [OH] | 112.3 |
| C-N | [NH]C(=O)CO + Oc1c[c]ccc1 | 111.7 |
| O-H | [O]CC(=O)Nc1cccc(O)c1 + [H] | 105.1 |
| N-H | O=C(CO)[N]c1cccc(O)c1 + [H] | 96.3 |
| C-O | [CH2]C(=O)Nc1cccc(O)c1 + [OH] | 91.3 |
| O-H | [O]c1cccc(NC(=O)CO)c1 + [H] | 88.4 |
| C-N | O=[C]CO + [NH]c1cccc(O)c1 | 86.1 |
| C-C | O=[C]Nc1cccc(O)c1 + [CH2]O | 85.7 |
| C-H | O=C([CH]O)Nc1cccc(O)c1 + [H] | 84.2 |

## CCCOC1Cc2c(C=NO)c(CN)cc(OC)c21

| bond | radicals formed | bond dissociation enthalpy (kcal/mol) |
| --- | --- | --- |
| C-C | CCCOC1Cc2[c]c(CN)cc(OC)c21 + [CH]=NO | 113.5 |
| C-H | CCCOC1Cc2c(C=NO)c(CN)[c]c(OC)c21 + [H] | 112.3 |
| C-O | CCCOC1Cc2c1[c]cc(CN)c2C=NO + C[O] | 103.3 |
| C-H | CCCOC1Cc2c([C]=NO)c(CN)cc(OC)c21 + [H] | 102.5 |
| C-H | [CH2]CCOC1Cc2c(C=NO)c(CN)cc(OC)c21 + [H] | 101.7 |
| N-H | CCCOC1Cc2c(C=NO)c(C[NH])cc(OC)c21 + [H] | 100.5 |
| C-H | C[CH]COC1Cc2c(C=NO)c(CN)cc(OC)c21 + [H] | 100.0 |
| C-H | [CH2]Oc1cc(CN)c(C=NO)c2c1C(OCCC)C2 + [H] | 97.4 |
| C-H | CC[CH]OC1Cc2c(C=NO)c(CN)cc(OC)c21 + [H] | 95.3 |
| C-C | CCCOC1Cc2c(C=NO)[c]cc(OC)c21 + [CH2]N | 94.6 |
| C-H | CCCOC1[CH]c2c(C=NO)c(CN)cc(OC)c21 + [H] | 90.8 |
| C-C | [CH3] + [CH2]COC1Cc2c(C=NO)c(CN)cc(OC)c21 | 90.7 |
| C-H | CCCO[C]1Cc2c(C=NO)c(CN)cc(OC)c21 + [H] | 89.9 |
| C-C | [CH2]C + [CH2]OC1Cc2c(C=NO)c(CN)cc(OC)c21 | 86.4 |
| C-O | [CH2]CC + COc1cc(CN)c(C=NO)c2c1C([O])C2 | 84.9 |
| O-H | CCCOC1Cc2c(C=N[O])c(CN)cc(OC)c21 + [H] | 84.0 |
| C-O | CCC[O] + COc1cc(CN)c(C=NO)c2c1[CH]C2 | 80.8 |
| C-H | CCCOC1Cc2c(C=NO)c([CH]N)cc(OC)c21 + [H] | 80.7 |
| C-N | [CH2]c1cc(OC)c2c(c1C=NO)CC2OCCC + [NH2] | 73.7 |
| C-O | CCCOC1Cc2c(C=NO)c(CN)cc([O])c21 + [CH3] | 64.0 |
| N-O | CCCOC1Cc2c(C=[N])c(CN)cc(OC)c21 + [OH] | 62.1 |

## CC(=O)c1cc(Cl)no1

| bond | radicals formed | bond dissociation enthalpy (kcal/mol) |
| --- | --- | --- |
| C-H | CC(=O)c1[c]c(Cl)no1 + [H] | 123.7 |
| C-C | C[C]=O + Clc1c[c]on1 | 102.9 |
| C-Cl | CC(=O)c1c[c]no1 + [Cl] | 98.0 |
| C-H | [CH2]C(=O)c1cc(Cl)no1 + [H] | 95.8 |
| C-C | [CH3] + O=[C]c1cc(Cl)no1 | 89.3 |

## CC(=O)Nc1cc(C#N)c(C=O)o1

| bond | radicals formed | bond dissociation enthalpy (kcal/mol) |
| --- | --- | --- |
| C-C | CC(=O)Nc1c[c]c(C=O)o1 + [C]#N | 138.3 |
| C-H | CC(=O)Nc1[c]c(C#N)c(C=O)o1 + [H] | 123.1 |
| C-N | CC([NH])=O + N#Cc1c[c]oc1C=O | 120.4 |
| C-C | CC(=O)Nc1cc(C#N)[c]o1 + [CH]=O | 107.9 |
| C-H | [CH2]C(=O)Nc1cc(C#N)c(C=O)o1 + [H] | 99.4 |
| C-H | CC(=O)Nc1cc(C#N)c([C]=O)o1 + [H] | 92.1 |
| C-C | [CH3] + N#Cc1cc(N[C]=O)oc1C=O | 91.2 |
| N-H | CC(=O)[N]c1cc(C#N)c(C=O)o1 + [H] | 91.0 |
| C-N | C[C]=O + N#Cc1cc([NH])oc1C=O | 75.1 |